# Reaction thermochemistry (calculated, isolated molecules, 298.15 K, ±2 to 5 kJ/mol)

reaction: type | ΔH (kJ/mol) | ΔG (kJ/mol) | log10 K
OC1(CCl)CC(S)C1 → SC1C=C(CCl)C1 + O: reverse of the addition of water to the C=C bond | 75 | 24 | -4.2
SC1CC(CCl)C1 → SC1C=C(CCl)C1 + [H][H]: reverse of the hydrogenation of the C=C bond | 136 | 96 | -16.9
SC1CC(CCl)C1Cl → SC1C=C(CCl)C1 + Cl: reverse of the addition of hydrogen chloride to the C=C bond | 84 | 37 | -6.4
SC1CC(Br)(CCl)C1Br → SC1C=C(CCl)C1 + BrBr: reverse of the addition of bromine to the C=C bond | 136 | 86 | -15.0
SC1(Cl)C=C(CCl)C1 + Cl → SC1C=C(CCl)C1 + ClCl: reverse of the chlorination of a saturated carbon | 120 | 117 | -20.5
OC1C(S)CC1CCl → SC1C=C(CCl)C1 + O: reverse of the addition of water to the C=C bond | 67 | 17 | -3.0
CC1=CC(S)C1 + CCl → SC1C=C(CCl)C1 + C: reverse of the exchange of groups with methane | -10 | -5 | 1.0
OCC1=CC(S)C1 + Cl → SC1C=C(CCl)C1 + O: reverse of the exchange of chlorine for hydroxyl | -26 | -28 | 4.9
NCc1ccc2c(Cl)c(S)oc2c1 + Cl → NCc1ccc2cc(S)oc2c1 + ClCl: reverse of the chlorination of the aromatic ring | 111 | 109 | -19.0
NC(Cl)c1ccc2cc(S)oc2c1 + Cl → NCc1ccc2cc(S)oc2c1 + ClCl: reverse of the chlorination of a saturated carbon | 141 | 137 | -24.0
NCc1ccc2cc(S)oc2c1Cl + Cl → NCc1ccc2cc(S)oc2c1 + ClCl: reverse of the chlorination of the aromatic ring | 118 | 114 | -20.0
CN + Cc1ccc2cc(S)oc2c1 → NCc1ccc2cc(S)oc2c1 + C: reverse of the exchange of groups with methane | -17 | -7 | 1.3
NCc1cc([N+](=O)[O-])c2cc(S)oc2c1 + O → NCc1ccc2cc(S)oc2c1 + O[N+](=O)[O-]: reverse of the nitration of the aromatic ring with nitric acid | 124 | 118 | -20.6
NCc1cc2oc(S)cc2cc1[N+](=O)[O-] + O → NCc1ccc2cc(S)oc2c1 + O[N+](=O)[O-]: reverse of the nitration of the aromatic ring with nitric acid | 120 | 111 | -19.5
O=C(Cl)Cc1ccc([N+](=O)[O-])s1 + O → O=C(Cl)Cc1cccs1 + O[N+](=O)[O-]: reverse of the nitration of the aromatic ring with nitric acid | 107 | 101 | -17.7
O=C(O)Cc1cccs1 + Cl → O=C(Cl)Cc1cccs1 + O: reverse of the hydrolysis of the acyl chloride | 38 | 35 | -6.1
CCc1cccs1 + O=CCl → O=C(Cl)Cc1cccs1 + C: reverse of the exchange of groups with methane | -37 | -29 | 5.1
O=C(Cl)Cc1cc([N+](=O)[O-])cs1 + O → O=C(Cl)Cc1cccs1 + O[N+](=O)[O-]: reverse of the nitration of the aromatic ring with nitric acid | 118 | 112 | -19.6
CC(=O)Cl + Cc1cccs1 → O=C(Cl)Cc1cccs1 + C: reverse of the exchange of groups with methane | -2 | 9 | -1.6
O=C(Cl)Cc1sccc1Cl + Cl → O=C(Cl)Cc1cccs1 + ClCl: reverse of the chlorination of the aromatic ring | 120 | 117 | -20.4
O=C(Cl)C(Cl)c1cccs1 + Cl → O=C(Cl)Cc1cccs1 + ClCl: reverse of the chlorination of a saturated carbon | 101 | 97 | -17.0
O=C(Cl)Cc1ccc(Cl)s1 + Cl → O=C(Cl)Cc1cccs1 + ClCl: reverse of the chlorination of the aromatic ring | 104 | 101 | -17.8
CN(Cc1ccc([N+](=O)[O-])cc1[N+](=O)[O-])C(=O)CCCO + O → CN(Cc1ccc([N+](=O)[O-])cc1)C(=O)CCCO + O[N+](=O)[O-]: reverse of the nitration of the aromatic ring with nitric acid | 105 | 95 | -16.7
CN(Cc1ccc([N+](=O)[O-])cc1)C(=O)C(Cl)CCO + Cl → CN(Cc1ccc([N+](=O)[O-])cc1)C(=O)CCCO + ClCl: reverse of the chlorination of a saturated carbon | 110 | 110 | -19.3
CCCC(=O)N(C)Cc1ccc([N+](=O)[O-])cc1 + CO → CN(Cc1ccc([N+](=O)[O-])cc1)C(=O)CCCO + C: reverse of the exchange of groups with methane | -37 | -23 | 4.0
CN(Cc1ccc([N+](=O)[O-])c([N+](=O)[O-])c1)C(=O)CCCO + O → CN(Cc1ccc([N+](=O)[O-])cc1)C(=O)CCCO + O[N+](=O)[O-]: reverse of the nitration of the aromatic ring with nitric acid | 79 | 72 | -12.6
CN(Cc1ccc([N+](=O)[O-])cc1)C(=O)CCC=O + [H][H] → CN(Cc1ccc([N+](=O)[O-])cc1)C(=O)CCCO: reverse of the loss of hydrogen from the alcohol | -71 | -32 | 5.6
CN(Cc1ccc([N+](=O)[O-])cc1)C(=O)CCC(O)Cl + Cl → CN(Cc1ccc([N+](=O)[O-])cc1)C(=O)CCCO + ClCl: reverse of the chlorination of a saturated carbon | 149 | 145 | -25.4
CNCc1ccc([N+](=O)[O-])cc1 + O=C(O)CCCO → CN(Cc1ccc([N+](=O)[O-])cc1)C(=O)CCCO + O: reverse of the hydrolysis of the C(=O)-N bond | -32 | -20 | 3.5
CN(Cc1ccc(N)cc1)C(=O)CCCO + 2 O → CN(Cc1ccc([N+](=O)[O-])cc1)C(=O)CCCO + 3 [H][H]: reverse of the reduction of the nitro group with hydrogen | 456 | 444 | -77.8
CCc1cc(Cl)cc(C(C)(C)C)c1C1CC1 + Cl → CCc1cccc(C(C)(C)C)c1C1CC1 + ClCl: reverse of the chlorination of the aromatic ring | 127 | 125 | -21.9
CC(C)(C)c1cccc(CCCl)c1C1CC1 + Cl → CCc1cccc(C(C)(C)C)c1C1CC1 + ClCl: reverse of the chlorination of a saturated carbon | 123 | 121 | -21.1
CCc1cc([N+](=O)[O-])cc(C(C)(C)C)c1C1CC1 + O → CCc1cccc(C(C)(C)C)c1C1CC1 + O[N+](=O)[O-]: reverse of the nitration of the aromatic ring with nitric acid | 136 | 129 | -22.7
CCc1ccc(Cl)c(C(C)(C)C)c1C1CC1 + Cl → CCc1cccc(C(C)(C)C)c1C1CC1 + ClCl: reverse of the chlorination of the aromatic ring | 99 | 95 | -16.6
CC + CCc1cccc(C(C)C)c1C1CC1 → CCc1cccc(C(C)(C)C)c1C1CC1 + C: reverse of the exchange of groups with methane | 17 | 24 | -4.3
CCc1cccc(C(C)(C)C)c1C(C)C → CCc1cccc(C(C)(C)C)c1C1CC1 + [H][H]: reverse of the opening of the three-membered ring with hydrogen | 148 | 114 | -19.9
CCc1cccc(C(C)(C)CCl)c1C1CC1 + Cl → CCc1cccc(C(C)(C)C)c1C1CC1 + ClCl: reverse of the chlorination of a saturated carbon | 124 | 120 | -21.0
CCc1c([N+](=O)[O-])ccc(C(C)(C)C)c1C1CC1 + O → CCc1cccc(C(C)(C)C)c1C1CC1 + O[N+](=O)[O-]: reverse of the nitration of the aromatic ring with nitric acid | 117 | 110 | -19.3
FC(F)(F)c1cc(NCc2ccccc2)ccc1Cl + Cl → FC(F)(F)c1cccc(NCc2ccccc2)c1 + ClCl: reverse of the chlorination of the aromatic ring | 108 | 105 | -18.4
FC(F)(F)c1cccc(NC(Cl)c2ccccc2)c1 + Cl → FC(F)(F)c1cccc(NCc2ccccc2)c1 + ClCl: reverse of the chlorination of a saturated carbon | 134 | 132 | -23.2
FC(F)(F)c1cc(Cl)cc(NCc2ccccc2)c1 + Cl → FC(F)(F)c1cccc(NCc2ccccc2)c1 + ClCl: reverse of the chlorination of the aromatic ring | 121 | 118 | -20.8
Cc1cccc(NCc2ccccc2)c1 + FC(F)F → FC(F)(F)c1cccc(NCc2ccccc2)c1 + C: reverse of the exchange of groups with methane | -25 | -14 | 2.4
O=[N+]([O-])c1c(NCc2ccccc2)cccc1C(F)(F)F + O → FC(F)(F)c1cccc(NCc2ccccc2)c1 + O[N+](=O)[O-]: reverse of the nitration of the aromatic ring with nitric acid | 98 | 90 | -15.8
CNc1cccc(C(F)(F)F)c1 + Cc1ccccc1 → FC(F)(F)c1cccc(NCc2ccccc2)c1 + C: reverse of the exchange of groups with methane | -17 | -1 | 0.2
O=[N+]([O-])c1ccc(C(F)(F)F)cc1NCc1ccccc1 + O → FC(F)(F)c1cccc(NCc2ccccc2)c1 + O[N+](=O)[O-]: reverse of the nitration of the aromatic ring with nitric acid | 131 | 124 | -21.7